## Tautomers (computed, isolated molecules, 298.15 K, machine-learned potential, ±2 kJ/mol)

tautomer A	tautomer B	ΔH (A to B) (kJ/mol)	ΔG (A to B) (kJ/mol)
C=C(O)OC=COCC(=C)S(C)=O	C=C(COC=COC(C)=O)S(C)=O	-113	-118
C=C(O)OC=COCC(=C)SC	C=C(COC=COC(C)=O)SC	-111	-112
C=C(O)OC=COCC(=C)c1ccncc1	C=C(COC=COC(C)=O)c1ccncc1	-107	-109
C=C(O)C(=C)COC=COC(F)(F)F	C=C(COC=COC(F)(F)F)C(C)=O	-52	-53